Distorted molecules, computed positions (Å), relaxed positions (Å), forces (eV/Å, ±0.009) and work on the way back, half of force times distance (eV). Atoms in the order of the SMILES, hydrogens last

## CC[C@@H]1[C@@H]2[C@H](C3CC3)[C@H]12

C1: at (1.383, 2.273, -0.045); relaxed (1.494, 2.181, -0.110); force (1.293, -4.871, -8.521); work (0.573)
C2: at (0.021, 1.729, 0.178); relaxed (0.062, 1.777, 0.206); force (1.160, 5.855, 5.278); work (0.238)
C3: at (-0.504, 1.251, -0.972); relaxed (-0.614, 1.168, -1.003); force (-5.242, -7.227, -4.519); work (0.658)
C4: at (-1.781, 0.098, -0.974); relaxed (-1.753, 0.206, -0.970); force (5.821, 2.165, 2.615); work (0.204)
C5: at (-1.064, -1.125, -0.532); relaxed (-1.102, -1.049, -0.486); force (3.078, 10.205, 7.164); work (0.494)
C6: at (-0.664, -1.293, 0.866); relaxed (-0.583, -1.306, 0.906); force (2.069, 0.893, 4.219); work (0.162)
C7: at (1.014, -1.156, 1.136); relaxed (0.889, -1.260, 1.187); force (-4.500, -2.004, 0.897); work (0.408)
C8: at (0.139, -2.437, 1.223); relaxed (0.183, -2.582, 1.127); force (2.873, -3.499, -2.687); work (0.446)
C9: at (-0.329, -0.315, -1.400); relaxed (-0.405, -0.225, -1.522); force (0.052, 3.542, -3.471); work (0.369)
H10: at (1.667, 2.886, -1.005); relaxed (1.525, 2.897, -0.932); force (-1.723, -0.446, 1.556); work (0.177)
H11: at (2.039, 1.331, -0.480); relaxed (2.082, 1.313, -0.407); force (-1.125, 1.705, 1.471); work (0.014)
H12: at (1.914, 2.669, 0.637); relaxed (1.980, 2.641, 0.751); force (3.247, 2.701, 5.503); work (0.383)
H13: at (-0.048, 1.105, 1.023); relaxed (0.040, 1.087, 1.044); force (0.398, -1.159, 0.538); work (0.034)
H14: at (-0.474, 2.673, 0.657); relaxed (-0.515, 2.657, 0.503); force (-0.314, -1.305, -1.306); work (0.117)
H15: at (-0.638, 1.867, -1.845); relaxed (-0.700, 1.892, -1.813); force (0.266, 0.243, -0.075); work (-0.006)
H16: at (-2.615, 0.221, -1.490); relaxed (-2.660, 0.261, -1.547); force (-3.157, 0.138, -2.636); work (0.149)
H17: at (-1.459, -1.854, -0.816); relaxed (-1.578, -1.933, -0.906); force (-5.694, -11.254, -5.064); work (1.011)
H18: at (-1.242, -1.087, 1.823); relaxed (-1.241, -1.002, 1.709); force (0.196, 0.928, -1.870); work (0.146)
H19: at (1.617, -0.969, 0.301); relaxed (1.525, -0.997, 0.354); force (0.483, 0.141, -0.998); work (-0.051)
H20: at (1.235, -0.716, 2.063); relaxed (1.217, -0.899, 2.150); force (0.417, 0.565, 0.870); work (-0.018)
H21: at (0.121, -3.185, 2.069); relaxed (0.028, -3.124, 2.048); force (-0.379, 1.626, -0.513); work (0.073)
H22: at (0.290, -3.085, 0.274); relaxed (0.358, -3.200, 0.258); force (0.102, 0.798, 1.502); work (-0.054)
H23: at (-0.286, -0.609, -2.443); relaxed (-0.231, -0.503, -2.548); force (0.679, 0.259, 0.046); work (0.030)

Sum of the work: 5.557 eV. Energy above the relaxed shape: 5.382 eV

## C#CC[C@@H](C=C)OC/C=C\[C@H]1CO1

C1: at (-0.824, -3.614, -2.361); relaxed (-0.811, -3.666, -2.366); force (-1.083, -0.595, -0.500); work (0.010)
C2: at (0.121, -3.086, -1.893); relaxed (0.128, -3.085, -1.882); force (2.003, 0.676, 0.938); work (0.013)
C3: at (1.269, -2.454, -1.326); relaxed (1.247, -2.358, -1.293); force (0.056, 3.054, 1.234); work (0.166)
C4: at (0.837, -1.116, -0.368); relaxed (0.787, -1.189, -0.423); force (-0.109, -4.918, -2.442); work (0.249)
C5: at (-0.004, -1.611, 0.695); relaxed (0.021, -1.649, 0.779); force (-0.124, -0.880, 3.835); work (0.176)
C6: at (-1.272, -1.257, 1.022); relaxed (-1.241, -1.307, 1.028); force (2.673, -0.768, -1.253); work (0.057)
O7: at (2.063, -0.599, -0.100); relaxed (1.991, -0.526, -0.047); force (-0.363, 2.914, 2.138); work (0.176)
C8: at (1.773, 0.696, 0.593); relaxed (1.774, 0.715, 0.613); force (1.938, 0.393, 1.390); work (0.019)
C9: at (1.266, 1.737, -0.366); relaxed (1.231, 1.743, -0.332); force (-1.526, -0.346, 0.471); work (0.034)
C10: at (0.067, 2.347, -0.282); relaxed (0.064, 2.383, -0.227); force (0.033, -0.523, 3.101); work (0.076)
C11: at (-0.977, 2.216, 0.877); relaxed (-0.929, 2.209, 0.848); force (3.839, -0.402, -2.072); work (0.124)
C12: at (-1.901, 3.252, 1.186); relaxed (-1.893, 3.271, 1.146); force (0.344, 4.028, -3.454); work (0.109)
O13: at (-2.232, 2.126, 0.344); relaxed (-2.294, 2.128, 0.395); force (-2.363, -0.236, 0.728); work (0.092)
H14: at (-1.623, -4.122, -2.755); relaxed (-1.635, -4.182, -2.791); force (-1.259, -0.684, -0.621); work (0.039)
H15: at (1.901, -3.066, -0.663); relaxed (1.853, -3.030, -0.685); force (-0.291, 0.065, -0.527); work (0.014)
H16: at (1.854, -1.901, -2.083); relaxed (1.890, -1.962, -2.079); force (0.024, -0.794, 0.210); work (0.025)
H17: at (0.174, -0.555, -0.929); relaxed (0.157, -0.520, -1.018); force (-0.694, 1.846, -1.856); work (0.121)
H18: at (0.528, -2.282, 1.425); relaxed (0.560, -2.305, 1.457); force (-0.542, 0.483, -0.685); work (-0.025)
H19: at (-1.733, -1.699, 1.845); relaxed (-1.764, -1.681, 1.896); force (-0.764, -0.558, 1.122); work (0.035)
H20: at (-1.809, -0.639, 0.379); relaxed (-1.788, -0.650, 0.363); force (-0.991, 1.112, -0.788); work (-0.010)
H21: at (2.786, 1.029, 0.986); relaxed (2.756, 1.017, 0.973); force (-1.073, -0.447, -0.585); work (0.023)
H22: at (1.132, 0.617, 1.559); relaxed (1.124, 0.574, 1.478); force (0.808, -0.400, -1.948); work (0.084)
H23: at (1.827, 1.940, -1.251); relaxed (1.857, 1.949, -1.192); force (0.616, -0.047, -0.329); work (-0.001)
H24: at (-0.219, 3.098, -0.950); relaxed (-0.225, 3.090, -0.998); force (-0.319, 0.847, -1.246); work (0.027)
H25: at (-0.692, 1.557, 1.648); relaxed (-0.701, 1.506, 1.637); force (-0.005, -1.002, 0.781); work (0.021)
H26: at (-1.774, 4.236, 0.463); relaxed (-1.847, 4.195, 0.583); force (-0.456, -2.299, 2.214); work (0.197)
H27: at (-2.333, 3.451, 2.148); relaxed (-2.315, 3.338, 2.141); force (-0.372, -0.517, 0.148); work (0.025)

Sum of the work: 1.875 eV. Energy above the relaxed shape: 1.971 eV

## CN(C)[C@@H]1N[C@@H]1c1ccc(C(F)(F)F)cc1

C1: at (2.453, 0.135, -0.851); relaxed (2.453, 0.135, -0.851); force (-0.005, -0.033, -0.018); work (0.000)
N2: at (2.108, -0.088, 0.541); relaxed (2.108, -0.088, 0.541); force (0.016, 0.040, 0.012); work (0.000)
C3: at (3.202, -0.692, 1.279); relaxed (3.202, -0.692, 1.279); force (0.014, -0.023, -0.020); work (0.000)
C4: at (1.700, 1.127, 1.153); relaxed (1.700, 1.127, 1.153); force (-0.011, 0.010, 0.009); work (0.000)
N5: at (0.855, 0.977, 2.327); relaxed (0.855, 0.977, 2.327); force (0.014, 0.023, -0.025); work (0.000)
C6: at (0.269, 1.538, 1.096); relaxed (0.269, 1.538, 1.096); force (0.039, -0.019, 0.033); work (0.000)
C7: at (-0.748, 0.730, 0.380); relaxed (-0.748, 0.730, 0.380); force (0.117, -0.100, 0.189); work (0.000)
C8: at (-1.480, 1.322, -0.647); relaxed (-1.480, 1.322, -0.647); force (-0.014, -0.045, -0.012); work (0.000)
C9: at (-2.413, 0.588, -1.371); relaxed (-2.413, 0.588, -1.371); force (-0.016, 0.034, -0.024); work (0.000)
C10: at (-2.621, -0.748, -1.055); relaxed (-2.621, -0.748, -1.055); force (-0.013, 0.051, -0.040); work (0.000)
C11: at (-3.586, -1.576, -1.847); relaxed (-3.586, -1.576, -1.847); force (0.029, -0.011, 0.022); work (0.000)
F12: at (-2.951, -2.380, -2.715); relaxed (-2.951, -2.380, -2.715); force (0.011, -0.009, -0.015); work (0.000)
F13: at (-4.432, -0.828, -2.561); relaxed (-4.432, -0.828, -2.561); force (-0.017, 0.022, -0.008); work (0.000)
F14: at (-4.323, -2.371, -1.062); relaxed (-4.323, -2.371, -1.062); force (-0.015, -0.008, 0.017); work (0.000)
C15: at (-1.905, -1.345, -0.022); relaxed (-1.905, -1.345, -0.022); force (0.070, -0.189, 0.149); work (0.000)
C16: at (-0.973, -0.611, 0.692); relaxed (-0.973, -0.611, 0.692); force (2.002, -1.638, 2.872); work (0.000)
H17: at (2.696, -0.818, -1.318); relaxed (2.696, -0.818, -1.318); force (0.002, 0.013, 0.006); work (0.000)
H18: at (1.600, 0.567, -1.372); relaxed (1.600, 0.567, -1.372); force (0.005, -0.006, 0.006); work (0.000)
H19: at (3.317, 0.806, -0.970); relaxed (3.317, 0.806, -0.970); force (-0.001, 0.014, -0.001); work (0.000)
H20: at (2.894, -0.844, 2.311); relaxed (2.894, -0.844, 2.311); force (-0.005, -0.007, 0.009); work (0.000)
H21: at (4.109, -0.068, 1.267); relaxed (4.109, -0.068, 1.267); force (0.007, -0.001, 0.004); work (0.000)
H22: at (3.446, -1.659, 0.841); relaxed (3.446, -1.659, 0.841); force (-0.007, 0.019, 0.006); work (0.000)
H23: at (2.439, 1.934, 1.172); relaxed (2.439, 1.934, 1.172); force (0.001, -0.004, -0.004); work (0.000)
H24: at (1.037, 1.718, 2.992); relaxed (1.037, 1.718, 2.992); force (0.000, 0.013, 0.008); work (0.000)
H25: at (0.091, 2.606, 1.078); relaxed (0.091, 2.606, 1.078); force (-0.004, 0.008, -0.004); work (0.000)
H26: at (-1.320, 2.365, -0.887); relaxed (-1.320, 2.365, -0.887); force (0.009, 0.003, 0.008); work (0.000)
H27: at (-2.976, 1.053, -2.166); relaxed (-2.976, 1.053, -2.166); force (0.009, -0.010, 0.017); work (0.000)
H28: at (-2.080, -2.384, 0.222); relaxed (-2.080, -2.384, 0.222); force (-0.006, 0.027, -0.010); work (0.000)
H29: at (-0.296, -1.150, 1.657); relaxed (-0.408, -1.060, 1.496); force (-2.234, 1.826, -3.185); work (0.464)

Sum of the work: 0.464 eV. Energy above the relaxed shape: 0.567 eV

## CC(=O)N[C@@H](N)C(=O)NCF

C1: at (-1.517, 1.820, -2.696); relaxed (-1.526, 1.852, -2.723); force (-1.120, 1.644, -0.537); work (0.039)
C2: at (-0.399, 1.142, -2.063); relaxed (-0.347, 1.147, -2.105); force (4.815, -0.146, -2.736); work (0.182)
O3: at (0.749, 1.099, -2.655); relaxed (0.749, 1.106, -2.642); force (-3.024, 0.132, 1.647); work (0.011)
N4: at (-0.547, 0.597, -0.873); relaxed (-0.558, 0.596, -0.880); force (-0.851, -0.168, 0.512); work (0.003)
C5: at (0.487, -0.170, -0.280); relaxed (0.488, -0.188, -0.267); force (0.853, -0.271, 0.551); work (0.006)
N6: at (1.645, 0.597, 0.131); relaxed (1.661, 0.546, 0.154); force (0.060, -2.356, -0.108); work (0.059)
C7: at (-0.127, -0.922, 0.898); relaxed (-0.143, -0.927, 0.913); force (-2.921, -0.623, 0.602); work (0.029)
O8: at (-1.374, -1.106, 0.978); relaxed (-1.344, -1.091, 1.003); force (2.954, 0.510, -0.242); work (0.045)
N9: at (0.763, -1.426, 1.795); relaxed (0.767, -1.411, 1.799); force (0.581, 0.794, -0.580); work (0.006)
C10: at (0.360, -2.041, 2.997); relaxed (0.365, -2.044, 2.999); force (-1.039, -1.573, 0.124); work (0.000)
F11: at (0.198, -1.149, 4.024); relaxed (0.217, -1.117, 4.021); force (0.013, 0.570, 0.211); work (0.009)
H12: at (-2.491, 1.499, -2.374); relaxed (-2.476, 1.519, -2.310); force (-0.383, -0.131, 0.503); work (0.012)
H13: at (-1.444, 2.920, -2.552); relaxed (-1.424, 2.921, -2.543); force (0.010, -0.719, 0.145); work (0.000)
H14: at (-1.509, 1.688, -3.762); relaxed (-1.508, 1.686, -3.795); force (0.363, -0.230, -0.425); work (0.007)
H15: at (-1.474, 0.430, -0.547); relaxed (-1.490, 0.445, -0.529); force (-0.491, -0.159, 0.457); work (0.007)
H16: at (0.850, -0.948, -0.955); relaxed (0.834, -0.942, -0.980); force (-0.034, 0.114, -0.264); work (0.004)
H17: at (1.374, 1.330, 0.705); relaxed (1.383, 1.347, 0.709); force (-0.479, 1.708, 1.104); work (0.015)
H18: at (2.142, 0.924, -0.660); relaxed (2.119, 0.901, -0.675); force (0.294, 0.387, -0.797); work (-0.002)
H19: at (1.718, -1.064, 1.687); relaxed (1.710, -1.072, 1.685); force (-0.657, -0.294, 0.131); work (0.004)
H20: at (-0.634, -2.561, 2.865); relaxed (-0.598, -2.520, 2.843); force (1.187, 0.645, -0.109); work (0.036)
H21: at (1.121, -2.754, 3.329); relaxed (1.122, -2.753, 3.320); force (-0.130, 0.160, -0.189); work (0.001)

Sum of the work: 0.474 eV. Energy above the relaxed shape: 0.487 eV